Isomers of C10H12BN5O4S (calculated, isolated molecules, 298.15 K, ±0.9 kcal/mol)

| isomer | enthalpy above the lowest of these (kcal/mol) |
| --- | --- |
| C=COB(O)c1nnc(C#N)nc1NC(=O)[C@](C)(O)SC | 68.5 |
| CCOc1cc(NC(=O)Nc2nsnc2B(O)O)ccn1 | 0.0 |